Bond lengths and angles of Cc1cscc1[Si](C)(C)CN(C)c1cccc2cncnc12 (calculated, isolated molecules, atoms numbered as in the SMILES, hydrogens last):

bond: length (Å)
C1-C2: 1.499
C2:C3: 1.367
C3:S4: 1.709
S4:C5: 1.708
C5:C6: 1.375
C6-Si7: 1.869
Si7-C8: 1.869
Si7-C9: 1.871
Si7-C10: 1.897
C10-N11: 1.474
N11-C12: 1.447
N11-C13: 1.386
C13:C14: 1.391
C14:C15: 1.409
C15:C16: 1.368
C16:C17: 1.412
C17:C18: 1.413
C18:N19: 1.312
N19:C20: 1.356
C20:N21: 1.310
N21:C22: 1.360
C6:C2: 1.441
C22:C13: 1.442
C22:C17: 1.413

angle: value (degrees)
C1-C2-C3: 122.5
C1-C2-C6: 125.2
C3-C2-C6: 112.3
C2-C3-S4: 112.5
C3-S4-C5: 91.3
S4-C5-C6: 113.2
C5-C6-Si7: 119.9
C5-C6-C2: 110.7
Si7-C6-C2: 129.3
C6-Si7-C8: 108.7
C6-Si7-C9: 112.0
C6-Si7-C10: 110.6
C8-Si7-C9: 108.9
C8-Si7-C10: 105.0